## Computed tautomeric equilibria (gas phase, 298.15 K, ±0.4 to 1 kcal/mol)

tautomer A: tautomer B | ΔH (A to B) (kcal/mol) | ΔG (A to B) (kcal/mol) | B at equilibrium (%)
CC(=O)Nc1nnnn1C(=O)CCC(=O)OCCN: CC(=O)N=c1[nH]nnn1C(O)=CC=C(O)OCCN | 41.3 | 40.1 | <1
CC(=O)Nc1nnnn1C(=O)CCC(=O)OCCN: C=C(O)N=c1[nH]nnn1C(O)=CCC(=O)OCCN | 45.7 | 45.0 | <1
CC(=O)Nc1nnnn1C(=O)CCC(=O)OCCN: C=C(O)Nc1nnnn1C(=O)CCC(=O)OCCN | 19.2 | 19.7 | <1
CC(=O)Nc1nnnn1C(=O)CCC(=O)OCCN: C=C(O)Nc1nnnn1C(=O)CC=C(O)OCCN | 39.7 | 41.4 | <1
CC(=O)Nc1nnnn1C=NO: CC(=O)Nc1nnnn1CN=O | 15.4 | 14.9 | <1
CC(=O)Nc1nnnn1C=NO: CC(=O)N=c1[nH]nnn1C=NO | 5.5 | 5.1 | <1
CC(=O)Nc1nnnn1C=NO: CC(O)=Nc1nnnn1C=NO | 3.6 | 3.7 | <1
CC(=O)Nc1nnnn1C=NO: C=C(O)N=c1nn[nH]n1C=NO | 48.2 | 48.3 | <1
CC(=O)Nc1nnno1: C=C(O)Nc1nnno1 | 19.3 | 19.6 | <1
CC(=O)Nc1nnno1: C=C(O)N=c1nn[nH]o1 | 49.4 | 49.9 | <1
CC(=O)Nc1nnno1: CC(=O)N=c1[nH]nno1 | 6.1 | 6.4 | <1
CC(=O)Nc1nnno1: CC(O)=Nc1nnno1 | 2.8 | 3.4 | <1
CC(=O)Nc1noc(NN)c1S(=O)(=O)NCCO: C=C(O)NC1=NOC(=NN)C1S(=O)(=O)NCCO | 30.6 | 30.5 | <1
CC(=O)Nc1noc(NN)c1S(=O)(=O)NCCO: CC(=O)Nc1[nH]oc(=NN)c1S(=O)(=O)NCCO | 11.5 | 11.3 | <1
CC(=O)Nc1noc(NN)c1S(=O)(=O)NCCO: C=C(O)Nc1noc(NN)c1S(=O)(=O)NCCO | 23.8 | 24.8 | <1
CC(=O)Nc1noc(NN)c1S(=O)(=O)NCCO: CC(=O)N=c1[nH]oc(NN)c1S(=O)(=O)NCCO | 15.5 | 15.7 | <1
CC(=O)Nc1noc(NN)n1: C=C(O)N=c1nc(NN)o[nH]1 | 37.8 | 38.1 | <1
CC(=O)Nc1noc(NN)n1: CC(O)=Nc1nc(=NN)o[nH]1 | 20.1 | 20.8 | <1
CC(=O)Nc1noc(NN)n1: C=C(O)Nc1noc(=NN)[nH]1 | 35.2 | 35.1 | <1
CC(=O)Nc1noc(NN)n1: C=C(O)N=c1[nH]oc(=NN)[nH]1 | 40.8 | 41.0 | <1
CC(=O)Nc1occ2ccc(C(F)(F)F)cc12: CC(O)=Nc1occ2ccc(C(F)(F)F)cc12 | 5.2 | 5.7 | <1
CC(=O)Nc1occ2ccc(C(F)(F)F)cc12: CC(=O)N=C1OC=C2C=CC(C(F)(F)F)=CC21 | 25.6 | 25.3 | <1
CC(=O)Nc1occ2ccc(C(F)(F)F)cc12: C=C(O)Nc1occ2ccc(C(F)(F)F)cc12 | 22.7 | 23.0 | <1
CC(=O)Nc1occ2ccc(C(F)(F)F)cc12: C=C(O)N=C1OC=C2C=CC(C(F)(F)F)=CC21 | 42.2 | 42.7 | <1
CC(=O)Nc1scnc1C(C)=O: C=C(O)Nc1scnc1C(C)=O | 26.1 | 26.4 | <1
CC(=O)Nc1scnc1C(C)=O: CC(=O)c1ncsc1N=C(C)O | 16.2 | 16.6 | <1
CC(=O)Nc1scnc1C(C)=O: CC(=O)N=C1SC=NC1C(C)=O | 26.2 | 25.9 | <1
CC(=O)Nc1scnc1C(C)=O: CC(=O)N=C1SC=NC1=C(C)O | 11.0 | 11.7 | <1
CC(=O)Nc1snnc1CF: CC(=O)N=c1s[nH]nc1CF | 7.7 | 8.2 | <1
CC(=O)Nc1snnc1CF: C=C(O)N=c1s[nH]nc1CF | 35.2 | 35.6 | <1
CC(=O)Nc1snnc1CF: CC(O)=Nc1snnc1CF | 11.2 | 11.2 | <1
CC(=O)Nc1snnc1CF: C=C(O)Nc1snnc1CF | 25.0 | 25.3 | <1
CC(=O)OB(O)N(CN)c1nnno1: C=C(O)OB(O)N(CN)c1nnno1 | 27.0 | 27.3 | <1
CC(=O)OC(=O)C(N)=C(O)C1(COC(=O)CN)Cc2snnc2N1: CC(=O)OC(=O)C(N)=C(O)C1(COC(O)=CN)Cc2snnc2N1 | 20.9 | 22.2 | <1
CC(=O)OC(=O)C(N)=C(O)C1(COC(=O)CN)Cc2snnc2N1: C=C(O)OC(=O)C(N)C(=O)C1(COC(O)=CN)Cc2snnc2N1 | 41.0 | 42.4 | <1
CC(=O)OC(=O)C(N)=C(O)C1(COC(=O)CN)Cc2snnc2N1: CC(=O)OC(O)=C(N)C(=O)C1(COC(O)=CN)Cc2snnc2N1 | 29.7 | 30.3 | <1
CC(=O)OC(=O)C(N)=C(O)C1(COC(=O)CN)Cc2snnc2N1: C=C(O)OC(=O)C(N)C(=O)C1(COC(=O)CN)Cc2snnc2N1 | 17.9 | 18.2 | <1
CC(=O)OC(=O)c1ccnnc1: C=C(O)OC(=O)c1ccnnc1 | 17.8 | 18.9 | <1
CC(=O)OCCCOC(=O)CC(C)c1cn[nH]n1: CC(=O)OCCCOC(O)=CC(C)c1c[nH]nn1 | 33.8 | 32.8 | <1
CC(=O)OCCCOC(=O)CC(C)c1cn[nH]n1: CC(=O)OCCCOC(O)=CC(C)c1cn[nH]n1 | 31.0 | 30.1 | <1
CC(=O)OCCCOC(=O)CC(C)c1cn[nH]n1: CC(=O)OCCCOC(=O)CC(C)c1cnn[nH]1 | 7.7 | 6.5 | <1
CC(=O)OCCCOC(=O)CC(C)c1cn[nH]n1: CC(=O)OCCCOC(=O)CC(C)c1c[nH]nn1 | 8.9 | 7.1 | <1